Reaction thermochemistry (calculated, gas phase, 298.15 K, machine-learned potential, ±0.7 kcal/mol)

reaction,type,reaction enthalpy (kcal/mol),Gibbs energy of reaction (kcal/mol)
CC(C)C1=CCCC1 + hydrogen bromide (Br) ⇌ CC(C)C1CCCC1Br,addition of hydrogen bromide to the C=C bond,-15.4,-4.2
C[Si](C)(C)C(N)C(=O)NCC=O + methane (C) ⇌ acetaldehyde (CC=O) + CNC(=O)C(N)[Si](C)(C)C,exchange of groups with methane,4.1,0.9
CC(=O)CC1=CCCS1(=O)=O + water (O) ⇌ CC(=O)CC1(O)CCCS1(=O)=O,addition of water to the C=C bond,-13.9,-1.4
CC(CO)CCC#N + water (O) ⇌ CC(CO)CCC(N)=O,addition of water to the C≡N bond,-18.9,-7.0
CC(=O)Nc1cnc(O)cn1 + methane (C) ⇌ ethane (CC) + O=CNc1cnc(O)cn1,exchange of groups with methane,9.0,8.8
CSC1=NNCC1 + hydrogen peroxide (OO) ⇌ CS(=O)C1=NNCC1 + water (O),oxidation of the sulfur atom with hydrogen peroxide,-46.1,-44.9
Brc1ccc(C2CC2)cn1 + chlorine (ClCl) ⇌ ClC1(c2ccc(Br)nc2)CC1 + hydrogen chloride (Cl),chlorination of a saturated carbon,-27.4,-26.9
COc1cccc(OC)c1 + chlorine (ClCl) ⇌ COc1cccc(OC)c1Cl + hydrogen chloride (Cl),chlorination of the aromatic ring,-25.5,-24.6
C=C(C)CC(=O)CN(C)C + water (O) ⇌ C=C(C)CC(O)(O)CN(C)C,hydration of the carbonyl group,-8.9,3.5
CSC(N)C(=O)OCS + methane (C) ⇌ CSC(C)N + O=COCS,exchange of groups with methane,6.7,4.3